Electron affinities of radicals (calculated, gas phase, 298.15 K, machine-learned potential, ±0.5 kcal/mol)

radical	anion	electron affinity (kcal/mol)
C=C[N]C(C=C)C(=C)C	C=C[N-]C(C=C)C(=C)C	35.3
C=C[N]C(C=C)C(=O)OC	C=C[N-]C(C=C)C(=O)OC	39.0
C=CN[C](C=C)C(=O)OC	C=CN[C-](C=C)C(=O)OC	37.1
C=C[N]C(C=C)C(C)(C)C	C=C[N-]C(C=C)C(C)(C)C	32.5
C=C[N]C(C=C)C(C)=O	C=C[N-]C(C=C)C(C)=O	41.8
C=CN[C](C=C)C(C)=O	C=CN[C-](C=C)C(C)=O	39.3
[CH2]C(=O)C(C=C)NC=C	C=CNC(C=C)C([CH2-])=O	54.8